Reaction enthalpies from bond strengths, computed (gas phase, 298.15 K, bond dissociation enthalpies in kJ/mol, ±2 kJ/mol):

FC1CCOC1 + C -> CF + C1CCOC1
Broken: F-C in FC1CCOC1 473.1, C-H in C 438.0
Formed: F-C in CF 461.5, C-H in C1CCOC1 409.2
ΔH = 911.1 - 870.7 = 40.4 kJ/mol

N#CC1CC(CO)CO1 + ClCl -> N#CC1CC(Cl)CO1 + OCCl
Broken: C-C in N#CC1CC(CO)CO1 357.4, Cl-Cl in ClCl 242.0
Formed: C-Cl in N#CC1CC(Cl)CO1 342.1, C-Cl in OCCl 348.1
ΔH = 599.4 - 690.2 = -90.8 kJ/mol